Geometry, computed (gas phase, Å, at the energy minimum):

29
C9H15NO4
H 0.044 -2.836 2.348
C 0.290 2.359 0.240
C -0.443 0.082 0.473
O 0.174 1.228 1.096
H 1.394 -0.587 -0.426
H 2.068 1.882 -0.819
C -0.608 -0.967 1.579
H 0.950 2.921 -1.706
C 1.016 2.052 -1.055
H -1.431 0.376 0.099
C 0.376 -0.332 -0.747
H 1.028 0.532 -2.594
H 1.258 -2.048 1.349
O -1.950 2.799 1.019
H -0.317 -0.481 2.511
H 0.859 3.088 0.820
C 0.250 -2.688 -0.957
H -1.660 -1.237 1.663
H 1.352 -2.648 -0.934
H -0.068 -3.417 -1.699
C 0.183 -2.260 1.434
C -1.083 3.003 0.014
C 0.430 0.820 -1.730
O -0.219 -1.439 -1.398
O -1.357 3.677 -0.937
H -0.134 -4.044 0.480
H -0.583 1.024 -2.084
H -1.514 2.202 1.645
N -0.307 -3.062 0.319

Structure: O=C(O)[C@@H]1CC[C@@H]2OCNCC[C@H]2O1

29
C9H15NO4
H 2.722 2.609 -0.615
C -0.426 0.398 0.757
O -0.687 -2.514 -3.037
H -0.670 -1.314 1.988
C -1.094 -2.936 -1.835
H 1.316 -0.784 0.496
H -2.341 -2.482 0.570
O 0.104 -0.991 -1.165
O 0.178 1.042 1.860
H -1.049 1.095 0.181
H 2.606 1.630 0.836
H 0.897 1.292 -1.675
C -0.632 -2.092 -0.656
H 0.026 -2.723 -0.046
H 2.344 0.353 -1.358
H 0.293 3.053 -0.213
C 2.038 2.011 -0.013
N 0.985 2.878 0.500
H -0.571 2.976 1.829
O -1.776 -3.910 -1.689
C -1.806 -1.617 0.182
H -2.106 -0.306 1.885
C 0.674 -0.166 -0.146
C 1.511 0.867 -0.875
H -2.492 -1.063 -0.463
H -0.155 -1.717 -2.892
C 0.380 2.448 1.723
C -1.288 -0.728 1.302
H 1.022 2.690 2.567

Structure: O=C(O)[C@@H]1CC[C@H]2OCNCC[C@@H]2O1

32
C10H17BO4
H -1.113 1.316 -2.663
H 1.991 1.742 0.586
H -0.490 0.932 1.431
O 0.151 3.303 -1.454
C -0.767 -0.796 2.592
H 1.574 -0.242 1.526
O 1.582 2.522 0.211
O 0.039 -0.276 3.546
C 1.273 -0.296 -0.692
H -2.610 -0.461 0.901
C 0.615 0.812 -1.513
H -1.874 1.596 -0.357
C 1.053 -1.788 -1.039
C -0.534 -0.146 1.248
C -1.869 0.596 -0.805
C 0.995 -2.110 0.470
C -1.698 -0.440 0.303
H 1.837 -2.270 -1.618
H 0.100 -1.970 -1.530
H -0.913 -0.405 -2.445
H 0.176 -2.745 0.804
H -1.603 -1.444 -0.118
C 0.858 -0.598 0.784
O -1.538 -1.690 2.826
H -2.857 0.459 -1.248
H -0.152 -0.768 4.355
H 1.929 -2.520 0.850
C -0.841 0.556 -1.930
H 2.352 -0.110 -0.687
H 1.184 0.864 -2.453
H 0.352 4.128 -1.006
B 0.797 2.250 -0.876

Structure: O=C(O)[C@@H]1CCC[C@@H](B(O)O)[C@@H]2CC[C@@H]21

32
C10H17BO4
H -1.957 0.307 -0.383
C -0.766 -0.409 1.283
H 1.035 2.585 -1.228
H 4.194 -0.510 -2.320
C 1.240 -0.727 -1.130
H -1.992 -1.930 -1.596
H -0.395 -0.275 -2.446
O -0.961 0.099 3.824
H 1.023 0.582 1.920
C 2.336 -0.516 -2.147
C -1.702 -0.644 0.090
C -1.167 -1.625 -0.950
H -1.151 2.242 0.760
O 2.181 -0.178 -3.291
O 3.566 -0.711 -1.616
C 0.365 0.600 1.047
C -0.047 -1.118 -1.849
H -0.381 1.560 -1.470
H -0.292 -1.373 1.521
H -0.050 -0.192 3.826
H 0.473 2.803 1.183
O -2.840 0.453 2.495
C -0.087 2.034 0.655
H -2.646 -1.038 0.468
H 2.209 0.827 -0.037
C 1.182 0.549 -0.279
H -0.833 -2.531 -0.433
H -3.184 0.726 3.349
B -1.542 0.053 2.583
C 0.427 1.800 -0.784
H 1.564 -1.542 -0.476
H 0.199 -1.902 -2.568

Structure: O=C(O)[C@@H]1CCC[C@H](B(O)O)[C@@H]2CC[C@@H]21

40
C14H22O4
H 0.497 -1.324 -4.093
H -0.560 2.890 4.088
H 1.878 -0.187 -0.379
H 0.412 0.944 2.669
H 2.567 -2.688 -3.803
H 0.112 -3.032 -4.036
C -1.521 2.367 4.070
C 1.517 -1.051 -0.935
C -2.318 2.828 2.854
H -2.226 0.336 4.087
O -0.679 0.647 0.299
O 2.314 0.995 -2.697
H -1.453 -1.727 -2.598
C -1.385 0.934 1.525
O -1.455 -1.466 0.348
C -0.442 -1.948 -2.254
C 0.486 -2.201 -3.438
H -3.312 2.373 2.883
H 3.428 -1.648 -1.717
C 2.449 -1.354 -2.105
H -2.209 2.725 0.688
C -1.620 2.429 1.556
H -0.654 2.935 1.483
C -0.572 0.469 2.719
C -1.270 0.864 4.018
H -0.509 -2.847 -1.638
C 2.708 -0.117 -2.934
H -2.046 2.632 4.989
C -0.785 -0.606 -0.170
H 1.889 -3.403 -2.346
H 0.061 0.134 -1.961
C 1.902 -2.501 -2.963
H -0.672 0.545 4.872
H -2.335 0.398 1.499
O 3.484 -0.387 -4.008
H -0.429 -0.610 2.666
H 3.615 0.456 -4.460
H -2.464 3.908 2.879
H 1.525 -1.913 -0.264
C 0.073 -0.799 -1.396

Structure: O=C(O)[C@@H]1CCC[C@@H](C(=O)OC2CCCCC2)C1

46
C15H25N3O3
C -2.948 1.059 1.255
H 1.076 -0.165 1.673
C 3.115 -2.051 1.897
O -5.180 1.705 -3.096
H 0.532 -1.806 1.415
N 5.019 0.536 -0.996
H -5.182 0.909 -0.804
H -1.639 -1.315 0.243
H 4.886 -2.585 -0.157
H -5.101 2.285 -3.864
N 4.313 1.523 -0.440
H -1.577 0.981 -1.756
H -3.558 0.165 1.411
C -4.149 1.181 -1.027
H 3.020 -1.360 2.741
C 2.486 -1.419 0.647
C -4.192 2.067 -2.249
H 2.540 -2.946 2.141
O 4.825 -3.204 0.582
C -1.489 0.671 1.011
C 0.278 -0.549 -0.307
H -4.313 2.584 0.572
C -3.540 1.938 0.153
H -2.988 1.617 2.192
H -3.708 -0.897 -0.699
H 2.561 1.698 0.765
O -3.433 2.968 -2.502
C 4.584 -2.424 1.737
C 3.330 -0.309 0.106
C -1.224 -0.355 -0.090
H 4.603 2.474 -0.588
C -3.414 -0.119 -1.406
C 1.054 -0.972 0.935
C 3.254 1.053 0.257
H 4.900 -3.019 2.593
H 0.695 0.377 -0.714
H -1.504 -0.716 -2.171
H 5.200 -1.521 1.720
H -2.762 2.603 -0.223
H -3.783 -0.443 -2.379
C -1.888 -0.016 -1.426
H 2.460 -2.190 -0.127
H -0.929 1.585 0.778
H 0.421 -1.310 -1.080
H -1.076 0.286 1.946
N 4.425 -0.575 -0.668

Structure: O=C(O)[C@@H]1CCC[C@H](CC[C@H](CCO)c2c[nH]nn2)CC1